## Computed bond lengths and angles of COc1ccc(-c2ccc([S@@](C)=O)s2)cc1 (isolated molecules, atoms numbered as in the SMILES, hydrogens last)

bond: length (Å)
- C1-O2: 1.415
- O2-C3: 1.357
- C3:C4: 1.397
- C4:C5: 1.381
- C5:C6: 1.402
- C6-C7: 1.465
- C7:C8: 1.373
- C8:C9: 1.418
- C9:C10: 1.368
- C10-S11: 1.765
- S11-C12: 1.799
- S11=O13: 1.479
- C10:S14: 1.719
- C6:C15: 1.392
- C15:C16: 1.393
- C16:C3: 1.392
- S14:C7: 1.726
- C1-H17: 1.091
- C1-H18: 1.091
- C1-H19: 1.084
- C4-H20: 1.080
- C5-H21: 1.081
- C8-H22: 1.079
- C9-H23: 1.080
- C12-H24: 1.088
- C12-H25: 1.088
- C12-H26: 1.088
- C15-H27: 1.082
- C16-H28: 1.079

angle: value (degrees)
- C1-O2-C3: 117.0
- O2-C3-C4: 115.8
- O2-C3-C16: 124.5
- C4-C3-C16: 119.7
- C3-C4-C5: 120.2
- C4-C5-C6: 121.0
- C5-C6-C7: 120.2
- C5-C6-C15: 118.2
- C7-C6-C15: 121.6
- C6-C7-C8: 128.1
- C6-C7-S14: 120.8
- C8-C7-S14: 111.1
- C7-C8-C9: 113.0
- C8-C9-C10: 112.2